# Heats of reaction (calculated, isolated molecules, 298.15 K, ±0.7 kcal/mol)

reaction	type	ΔH (kcal/mol)	ΔG (kcal/mol)	log10 K
CSC1CCN(C(F)(F)F)C(=O)C1 + ClCl (chlorine) -> CSC1CC(=O)N(C(F)(F)F)C(Cl)C1 + Cl (hydrogen chloride)	chlorination of a saturated carbon	-30.7	-29.7	21.8
CSC1CCN(C)C(=O)C1 + ClCl (chlorine) -> CSC1CCN(CCl)C(=O)C1 + Cl (hydrogen chloride)	chlorination of a saturated carbon	-30.5	-29.4	21.6
CSC1CCN(C2CC2)C(=O)C1 + [H][H] (hydrogen) -> CCCN1CCC(SC)CC1=O	opening of the three-membered ring with hydrogen	-37.8	-30.3	22.2
CSC1CCN(C=O)C(=O)C1 + OO (hydrogen peroxide) -> CS(=O)C1CCN(C=O)C(=O)C1 + O (water)	oxidation of the sulfur atom with hydrogen peroxide	-51.6	-50.0	36.7
CSC1CCN(CO)C(=O)C1 + ClCl (chlorine) -> CSC1CCN(CO)C(=O)C1Cl + Cl (hydrogen chloride)	chlorination of a saturated carbon	-25.8	-24.9	18.2
CSC1CCN(Cc2ccccc2)C(=O)C1 + OO (hydrogen peroxide) -> CS(=O)C1CCN(Cc2ccccc2)C(=O)C1 + O (water)	oxidation of the sulfur atom with hydrogen peroxide	-52.4	-50.5	37.1